Reaction enthalpies from bond strengths (computed, isolated molecules, 298.15 K, bond dissociation enthalpies in kJ/mol, ±2 kJ/mol)

NCC1CCN(F)C1 + N -> NN + CC1CCN(F)C1: ΔH 111 kJ/mol
  broken: N-C in NCC1CCN(F)C1 360, N-H in N 449
  formed: N-N in NN 274, C-H in CC1CCN(F)C1 424

CCCCCCCO + [H][H] -> CCCCC + CCO: ΔH -43 kJ/mol
  broken: C-C in CCCCCCCO 372, H-H in [H][H] 435
  formed: C-H in CCCCC 424, C-H in CCO 426

CS(=O)(=O)CC(N)CS + C -> CSCC(N)CS(C)(=O)=O + [H][H]: ΔH 62 kJ/mol
  broken: S-H in CS(=O)(=O)CC(N)CS 368, C-H in C 438
  formed: S-C in CSCC(N)CS(C)(=O)=O 309, H-H in [H][H] 435